**Calculated effects of one substituent (gas phase, 298.15 K, machine-learned potential, ±0.02 eV)**

Bond dissociation enthalpy

substituent,molecule,product,bond dissociation enthalpy (eV)
isopropyl,CC(C)CC#CCC(F)(F)F,CC(C)CC#C[CH]C(F)(F)F + [H],3.942
ethyl,CCCC#CCC(F)(F)F,CCCC#C[CH]C(F)(F)F + [H],3.944
tert-butyl,CC(C)(C)CC#CCC(F)(F)F,CC(C)(C)CC#C[CH]C(F)(F)F + [H],3.945
dimethylamino,CN(C)CC#CCC(F)(F)F,CN(C)CC#C[CH]C(F)(F)F + [H],3.948
benzyl,FC(F)(F)CC#CCCc1ccccc1,FC(F)(F)[CH]C#CCCc1ccccc1 + [H],3.948
methylthio,CSCC#CCC(F)(F)F,CSCC#C[CH]C(F)(F)F + [H],3.951
vinyl,C=CCC#CCC(F)(F)F,C=CCC#C[CH]C(F)(F)F + [H],3.954
methyl,CCC#CCC(F)(F)F,CCC#C[CH]C(F)(F)F + [H],3.954
mercapto,FC(F)(F)CC#CCS,FC(F)(F)[CH]C#CCS + [H],3.955
cyclopropyl,FC(F)(F)CC#CCC1CC1,FC(F)(F)[CH]C#CCC1CC1 + [H],3.955
phenyl,FC(F)(F)CC#CCc1ccccc1,FC(F)(F)[CH]C#CCc1ccccc1 + [H],3.959
H,CC#CCC(F)(F)F,CC#C[CH]C(F)(F)F + [H],3.960
bromo,FC(F)(F)CC#CCBr,FC(F)(F)[CH]C#CCBr + [H],3.963
amino,NCC#CCC(F)(F)F,NCC#C[CH]C(F)(F)F + [H],3.963
carbamoyl,NC(=O)CC#CCC(F)(F)F,NC(=O)CC#C[CH]C(F)(F)F + [H],3.965
aminomethyl,NCCC#CCC(F)(F)F,NCCC#C[CH]C(F)(F)F + [H],3.968
acetamido,CC(=O)NCC#CCC(F)(F)F,CC(=O)NCC#C[CH]C(F)(F)F + [H],3.974
methoxycarbonyl,COC(=O)CC#CCC(F)(F)F,COC(=O)CC#C[CH]C(F)(F)F + [H],3.976
ethynyl,C#CCC#CCC(F)(F)F,C#CCC#C[CH]C(F)(F)F + [H],3.976
hydroxymethyl,OCCC#CCC(F)(F)F,OCCC#C[CH]C(F)(F)F + [H],3.977
acetyl,CC(=O)CC#CCC(F)(F)F,CC(=O)CC#C[CH]C(F)(F)F + [H],3.979
hydroxy,OCC#CCC(F)(F)F,OCC#C[CH]C(F)(F)F + [H],3.981
acetoxy,CC(=O)OCC#CCC(F)(F)F,CC(=O)OCC#C[CH]C(F)(F)F + [H],3.985
methoxy,COCC#CCC(F)(F)F,COCC#C[CH]C(F)(F)F + [H],3.987
carboxy,O=C(O)CC#CCC(F)(F)F,O=C(O)CC#C[CH]C(F)(F)F + [H],3.989
formyl,O=CCC#CCC(F)(F)F,O=CCC#C[CH]C(F)(F)F + [H],3.991
chloro,FC(F)(F)CC#CCCl,FC(F)(F)[CH]C#CCCl + [H],3.993
methylsulfonyl,CS(=O)(=O)CC#CCC(F)(F)F,CS(=O)(=O)CC#C[CH]C(F)(F)F + [H],3.995
fluoro,FCC#CCC(F)(F)F,FCC#C[CH]C(F)(F)F + [H],4.000
trifluoromethyl,FC(F)(F)CC#CCC(F)(F)F,FC(F)(F)[CH]C#CCC(F)(F)F + [H],4.006
cyano,N#CCC#CCC(F)(F)F,N#CCC#C[CH]C(F)(F)F + [H],4.010
nitro,O=[N+]([O-])CC#CCC(F)(F)F,O=[N+]([O-])CC#C[CH]C(F)(F)F + [H],4.011

substituent,molecule,product,bond dissociation enthalpy (eV)
dimethylamino,CC(C)c1cccc2cc(N(C)C)[nH]c12,CC(C)c1cccc2c1[N]C(N(C)C)=C2 + [H],3.483
amino,CC(C)c1cccc2cc(N)[nH]c12,CC(C)c1cccc2c1[N]C(N)=C2 + [H],3.539
hydroxy,CC(C)c1cccc2cc(O)[nH]c12,CC(C)c1cccc2c1[N]C(O)=C2 + [H],3.541
methoxy,COc1cc2cccc(C(C)C)c2[nH]1,COC1=Cc2cccc(C(C)C)c2[N]1 + [H],3.567
fluoro,CC(C)c1cccc2cc(F)[nH]c12,CC(C)c1cccc2c1[N]C(F)=C2 + [H],3.663
acetamido,CC(=O)Nc1cc2cccc(C(C)C)c2[nH]1,CC(=O)NC1=Cc2cccc(C(C)C)c2[N]1 + [H],3.770
mercapto,CC(C)c1cccc2cc(S)[nH]c12,CC(C)c1cccc2c1[N]C(S)=C2 + [H],3.795
chloro,CC(C)c1cccc2cc(Cl)[nH]c12,CC(C)c1cccc2c1[N]C(Cl)=C2 + [H],3.805
cyclopropyl,CC(C)c1cccc2cc(C3CC3)[nH]c12,CC(C)c1cccc2c1[N]C(C1CC1)=C2 + [H],3.807
acetoxy,CC(=O)Oc1cc2cccc(C(C)C)c2[nH]1,CC(=O)OC1=Cc2cccc(C(C)C)c2[N]1 + [H],3.810
bromo,CC(C)c1cccc2cc(Br)[nH]c12,CC(C)c1cccc2c1[N]C(Br)=C2 + [H],3.822
phenyl,CC(C)c1cccc2cc(-c3ccccc3)[nH]c12,CC(C)c1cccc2c1[N]C(c1ccccc1)=C2 + [H],3.856
methylthio,CSc1cc2cccc(C(C)C)c2[nH]1,CSC1=Cc2cccc(C(C)C)c2[N]1 + [H],3.868
isopropyl,CC(C)c1cc2cccc(C(C)C)c2[nH]1,CC(C)C1=Cc2cccc(C(C)C)c2[N]1 + [H],3.875
ethyl,CCc1cc2cccc(C(C)C)c2[nH]1,CCC1=Cc2cccc(C(C)C)c2[N]1 + [H],3.885
tert-butyl,CC(C)c1cccc2cc(C(C)(C)C)[nH]c12,CC(C)c1cccc2c1[N]C(C(C)(C)C)=C2 + [H],3.892
vinyl,C=Cc1cc2cccc(C(C)C)c2[nH]1,C=CC1=Cc2cccc(C(C)C)c2[N]1 + [H],3.899
H,CC(C)c1cccc2cc[nH]c12,CC(C)c1cccc2c1[N]C=C2 + [H],3.928
hydroxymethyl,CC(C)c1cccc2cc(CO)[nH]c12,CC(C)c1cccc2c1[N]C(CO)=C2 + [H],3.934
aminomethyl,CC(C)c1cccc2cc(CN)[nH]c12,CC(C)c1cccc2c1[N]C(CN)=C2 + [H],3.949
trifluoromethyl,CC(C)c1cccc2cc(C(F)(F)F)[nH]c12,CC(C)c1cccc2c1[N]C(C(F)(F)F)=C2 + [H],3.953
cyano,CC(C)c1cccc2cc(C#N)[nH]c12,CC(C)c1cccc2c1[N]C(C#N)=C2 + [H],3.975
ethynyl,C#Cc1cc2cccc(C(C)C)c2[nH]1,C#CC1=Cc2cccc(C(C)C)c2[N]1 + [H],3.989
methylsulfonyl,CC(C)c1cccc2cc(S(C)(=O)=O)[nH]c12,CC(C)c1cccc2c1[N]C(S(C)(=O)=O)=C2 + [H],4.003
nitro,CC(C)c1cccc2cc([N+](=O)[O-])[nH]c12,CC(C)c1cccc2c1[N]C([N+](=O)[O-])=C2 + [H],4.031
formyl,CC(C)c1cccc2cc(C=O)[nH]c12,CC(C)c1cccc2c1[N]C(C=O)=C2 + [H],4.064
acetyl,CC(=O)c1cc2cccc(C(C)C)c2[nH]1,CC(=O)C1=Cc2cccc(C(C)C)c2[N]1 + [H],4.067
methoxycarbonyl,COC(=O)c1cc2cccc(C(C)C)c2[nH]1,COC(=O)C1=Cc2cccc(C(C)C)c2[N]1 + [H],4.133
carboxy,CC(C)c1cccc2cc(C(=O)O)[nH]c12,CC(C)c1cccc2c1[N]C(C(=O)O)=C2 + [H],4.135

Proton affinity

substituent,molecule,product,proton affinity (eV)
hydroxy,NC(=O)COC(=O)NCO,NC(=O)COC(=[OH+])NCO,9.274
methylthio,CSCNC(=O)OCC(N)=O,CSCNC(=[OH+])OCC(N)=O,9.339
mercapto,NC(=O)COC(=O)NCS,NC(=O)COC(=[OH+])NCS,9.345
methoxy,COCNC(=O)OCC(N)=O,COCNC(=[OH+])OCC(N)=O,9.403
carboxy,NC(=O)COC(=O)NCC(=O)O,NC(=O)COC(=[OH+])NCC(=O)O,9.408
formyl,NC(=O)COC(=O)NCC=O,NC(=O)COC(=[OH+])NCC=O,9.420
methoxycarbonyl,COC(=O)CNC(=O)OCC(N)=O,COC(=O)CNC(=[OH+])OCC(N)=O,9.431
ethynyl,C#CCNC(=O)OCC(N)=O,C#CCNC(=[OH+])OCC(N)=O,9.432
vinyl,C=CCNC(=O)OCC(N)=O,C=CCNC(=[OH+])OCC(N)=O,9.482
acetamido,CC(=O)NCNC(=O)OCC(N)=O,CC(=O)NCNC(=[OH+])OCC(N)=O,9.487
acetyl,CC(=O)CNC(=O)OCC(N)=O,CC(=O)CNC(=[OH+])OCC(N)=O,9.496
H,CNC(=O)OCC(N)=O,CNC(=[OH+])OCC(N)=O,9.497
acetoxy,CC(=O)OCNC(=O)OCC(N)=O,CC(=O)OCNC(=[OH+])OCC(N)=O,9.502
amino,NCNC(=O)OCC(N)=O,NCNC(=[OH+])OCC(N)=O,9.512
carbamoyl,NC(=O)CNC(=O)OCC(N)=O,NC(=O)CNC(=[OH+])OCC(N)=O,9.516
methyl,CCNC(=O)OCC(N)=O,CCNC(=[OH+])OCC(N)=O,9.531
phenyl,NC(=O)COC(=O)NCc1ccccc1,NC(=O)COC(=[OH+])NCc1ccccc1,9.543
ethyl,CCCNC(=O)OCC(N)=O,CCCNC(=[OH+])OCC(N)=O,9.551
isopropyl,CC(C)CNC(=O)OCC(N)=O,CC(C)CNC(=[OH+])OCC(N)=O,9.558
tert-butyl,CC(C)(C)CNC(=O)OCC(N)=O,CC(C)(C)CNC(=[OH+])OCC(N)=O,9.569
cyclopropyl,NC(=O)COC(=O)NCC1CC1,NC(=O)COC(=[OH+])NCC1CC1,9.580
hydroxymethyl,NC(=O)COC(=O)NCCO,NC(=O)COC(=[OH+])NCCO,9.611
benzyl,NC(=O)COC(=O)NCCc1ccccc1,NC(=O)COC(=[OH+])NCCc1ccccc1,9.613